Computed proton affinities (isolated molecules, 298.15 K, ±0.5 kcal/mol):

COCN(C)C(=O)CBr

{"ion_formed": "COCN(C)C(=[OH+])CBr", "atom": "O", "proton_affinity_kcal_per_mol": 213.1}

COCN(C)C(=O)CC(=O)OC

{"ion_formed": "COCN(C)C(=[OH+])CC(=O)OC", "atom": "O", "proton_affinity_kcal_per_mol": 224.7}

COCN(C)C(=O)CC(C)(C)C

{"ion_formed": "COCN(C)C(=[OH+])CC(C)(C)C", "atom": "O", "proton_affinity_kcal_per_mol": 221.8}

COCN(C)C(=O)CC(C)=O

{"ion_formed": "COCN(C)C(=[OH+])CC(C)=O", "atom": "O", "proton_affinity_kcal_per_mol": 222.6}